## Calculated geometry (gas phase, Å, at the energy minimum)

### COC(O)(O)Cc1ccc(C#N)cc1, C10H11NO3

25
COC(O)(O)Cc1ccc(C#N)cc1
C -2.2191 1.7377 -1.8028
O -1.6892 0.9627 -0.7359
C -1.6534 -0.4095 -0.9718
O -2.8928 -0.9157 -1.3371
O -0.7877 -0.7179 -2.0334
C -1.2289 -1.0639 0.3399
C 0.1472 -0.6496 0.7739
C 0.3444 0.5108 1.5257
C 1.6185 0.9070 1.8991
C 2.7225 0.1416 1.5153
C 4.0445 0.5479 1.8958
N 5.1132 0.8755 2.1990
C 2.5420 -1.0192 0.7643
C 1.2588 -1.4069 0.4017
H -2.1087 2.7747 -1.5039
H -3.2733 1.5126 -1.9562
H -1.6684 1.5662 -2.7274
H -2.8702 -1.0682 -2.2853
H 0.0722 -0.3388 -1.8272
H -1.9721 -0.7951 1.0882
H -1.2724 -2.1391 0.1805
H -0.5102 1.1076 1.8101
H 1.7678 1.8031 2.4834
H 3.3990 -1.6105 0.4766
H 1.1164 -2.3129 -0.1724

Rotational constants (GHz): 1.761, 0.334, 0.316

### C=C[C@@H](CC)OC/C=C/NC(C)=O, C10H17NO2

30
C=C[C@@H](CC)OC/C=C/NC(C)=O
C 1.5911 -1.2676 1.6759
C 0.3068 -1.2144 2.0262
C -0.8164 -1.1234 1.0346
C -1.7228 -2.3471 1.0410
C -2.4084 -2.6088 2.3752
O -1.6501 -0.0002 1.3123
C -1.0067 1.2536 1.1172
C -0.7319 1.5366 -0.3241
C 0.5116 1.6069 -0.8038
N 0.8248 1.8580 -2.1376
C 2.1116 1.8117 -2.6124
C 2.2683 2.1301 -4.0772
O 3.0569 1.5450 -1.8984
H 2.3773 -1.3504 2.4126
H 1.8888 -1.2335 0.6350
H 0.0262 -1.2286 3.0734
H -0.3821 -1.0167 0.0345
H -2.4745 -2.1968 0.2644
H -1.1217 -3.2101 0.7489
H -2.9696 -1.7338 2.6963
H -1.6874 -2.8567 3.1532
H -3.0998 -3.4455 2.2896
H -1.6966 1.9868 1.5322
H -0.0733 1.2997 1.6856
H -1.5860 1.6461 -0.9846
H 1.3839 1.4700 -0.1802
H 0.0791 2.0532 -2.7812
H 1.3197 2.2116 -4.6033
H 2.8076 3.0708 -4.1687
H 2.8736 1.3533 -4.5366

Rotational constants (GHz): 1.499, 0.320, 0.298

### C=C[C@@H](CC)OC/C=C\NC(C)=O, C10H17NO2

30
C=C[C@@H](CC)OC/C=C\NC(C)=O
C 1.9022 1.1849 3.3600
C 0.8679 1.0119 2.5400
C 0.7103 -0.1675 1.6294
C -0.5475 -0.9592 1.9448
C -0.6803 -2.2231 1.1078
O 0.5973 0.2510 0.2722
C 1.8061 0.7636 -0.2618
C 1.6611 1.1077 -1.7083
C 0.6106 0.9239 -2.5140
N -0.6102 0.3665 -2.1494
C -1.6344 0.2040 -3.0404
C -2.9022 -0.3538 -2.4434
O -1.5433 0.5058 -4.2152
H 1.9652 2.0391 4.0185
H 2.7127 0.4682 3.3961
H 0.0655 1.7417 2.5061
H 1.5900 -0.8182 1.7260
H -1.4069 -0.3025 1.7885
H -0.5296 -1.2101 3.0063
H 0.1537 -2.8998 1.2949
H -1.6003 -2.7530 1.3484
H -0.6870 -1.9955 0.0432
H 2.6001 0.0145 -0.1372
H 2.1176 1.6504 0.3007
H 2.5372 1.5614 -2.1516
H 0.6485 1.2141 -3.5529
H -0.7247 0.1056 -1.1845
H -2.7198 -0.9279 -1.5366
H -3.3918 -0.9780 -3.1843
H -3.5680 0.4742 -2.2032

Rotational constants (GHz): 1.202, 0.414, 0.336

### FNC(=S)NC1CCC1, C5H9FN2S

18
FNC(=S)NC1CCC1
F -0.4535 -2.4267 -2.5939
N 0.2861 -1.2735 -2.9922
C 0.1039 -0.2168 -2.0873
S 0.3796 1.3099 -2.6489
N -0.1873 -0.5767 -0.8426
C -0.2984 0.3686 0.2417
C -0.8117 -0.1836 1.5789
C 0.1685 0.7855 2.2803
C 0.9759 0.8512 0.9634
H -0.0956 -1.0245 -3.8980
H -0.3272 -1.5568 -0.6570
H -0.8852 1.2196 -0.1013
H -0.4912 -1.2175 1.7167
H -1.8746 -0.1025 1.7894
H -0.3089 1.7373 2.5029
H 0.6792 0.4251 3.1681
H 1.3956 1.8016 0.6490
H 1.7447 0.0799 0.9308

Rotational constants (GHz): 2.148, 0.847, 0.648

### C(=N/c1ncns1)/[C@@H]1C[C@H]2CCNC[C@H]2CN1, C11H17N5S

34
C(=N/c1ncns1)/[C@@H]1C[C@H]2CCNC[C@H]2CN1
C 0.4157 2.0326 -0.8451
N 1.1812 2.8053 -1.5193
C 2.0666 2.2811 -2.4459
N 2.9224 1.3012 -2.2597
C 3.6699 1.1713 -3.3940
N 3.4562 1.9575 -4.4212
S 2.2474 2.9982 -3.9961
C 0.2836 0.5274 -0.9687
C -1.1115 0.0674 -0.5545
C -1.3411 0.1619 0.9570
C -2.6928 -0.4302 1.3617
C -2.6916 -1.9566 1.2986
N -1.6070 -2.5704 2.0563
C -0.3084 -2.0418 1.6496
C -0.2061 -0.5175 1.7372
C 1.1444 -0.0025 1.2566
N 1.2772 -0.2019 -0.1834
H -0.2073 2.5401 -0.1118
H 4.4370 0.4139 -3.4460
H 0.4553 0.2698 -2.0155
H -1.8694 0.6580 -1.0766
H -1.2241 -0.9641 -0.8886
H -1.3417 1.2217 1.2345
H -3.4859 -0.0258 0.7267
H -2.9181 -0.1273 2.3885
H -3.6387 -2.3477 1.6696
H -2.5975 -2.2923 0.2633
H -1.7474 -2.3838 3.0428
H 0.4619 -2.4957 2.2751
H -0.1151 -2.3674 0.6266
H -0.3161 -0.2418 2.7925
H 1.2535 1.0508 1.5554
H 1.9492 -0.5567 1.7418
H 2.1984 0.0651 -0.5074

Rotational constants (GHz): 1.298, 0.190, 0.181